## Computed electron affinities of radicals (isolated molecules, 298.15 K, ±1.9 kJ/mol)

radical: anion | electron affinity (kJ/mol)
- CCOC(=O)[N]Cc1ccccc1: CCOC(=O)[N-]Cc1ccccc1 | 268.2
- C=C[C](CF)S(C)=O: C=C[C-](CF)S(C)=O | 199.8
- [CH2]S(=O)C(C=C)CF: C=CC(CF)S([CH2-])=O | 196.7
- [NH]CC(O)CC1CC1: [NH-]CC(O)CC1CC1 | 131.2
- NCC([O])CC1CC1: NCC([O-])CC1CC1 | 217.3